# Bond dissociation enthalpy by substituent (computed, gas phase, 298.15 K, from a machine-learned potential, ±0.5 kcal/mol)

substituent: molecule | product | bond dissociation enthalpy (kcal/mol)
- cyano: N#Cc1cccc([N+](=O)[O-])c1 | N#Cc1cc[c]c([N+](=O)[O-])c1 + [H] | 116.1
- acetamido: CC(=O)Nc1cccc([N+](=O)[O-])c1 | CC(=O)Nc1cc[c]c([N+](=O)[O-])c1 + [H] | 116.3
- hydroxymethyl: O=[N+]([O-])c1cccc(CO)c1 | O=[N+]([O-])c1[c]ccc(CO)c1 + [H] | 115.8
- benzyl: O=[N+]([O-])c1cccc(Cc2ccccc2)c1 | O=[N+]([O-])c1[c]ccc(Cc2ccccc2)c1 + [H] | 115.8
- amino: Nc1cccc([N+](=O)[O-])c1 | Nc1cc[c]c([N+](=O)[O-])c1 + [H] | 116.5
- H: nitrobenzene, O=[N+]([O-])c1ccccc1 | O=[N+]([O-])c1[c]cccc1 + [H] | 115.6
- nitro: O=[N+]([O-])c1cccc([N+](=O)[O-])c1 | O=[N+]([O-])c1[c]ccc([N+](=O)[O-])c1 + [H] | 116.3
- chloromethyl: O=[N+]([O-])c1cccc(CCl)c1 | O=[N+]([O-])c1[c]ccc(CCl)c1 + [H] | 115.9
- 2-hydroxyethyl: O=[N+]([O-])c1cccc(CCO)c1 | O=[N+]([O-])c1[c]ccc(CCO)c1 + [H] | 115.8
- aminomethyl: NCc1cccc([N+](=O)[O-])c1 | NCc1cc[c]c([N+](=O)[O-])c1 + [H] | 115.7
- ethyl: CCc1cccc([N+](=O)[O-])c1 | CCc1cc[c]c([N+](=O)[O-])c1 + [H] | 115.8
- chloro: O=[N+]([O-])c1cccc(Cl)c1 | O=[N+]([O-])c1[c]ccc(Cl)c1 + [H] | 116.3